Conformers of CS(=O)(=O)[C@H]1C[C@H]1CO, computed (isolated molecules, atoms numbered as in the SMILES, hydrogens last, from a machine-learned potential, ±0.4 kJ/mol)

conformer: shape, energy above the lowest (kJ/mol)
- 1: C1-S2-C5-C6 109°; C6-C7-C8-O9 151°; C7-C8-O9-H19 -68°; hydrogen bond O9-H···O4 2.11 Å, 0.00
- 2: C1-S2-C5-C6 83°; C6-C7-C8-O9 3°; C7-C8-O9-H19 73°; hydrogen bond O9-H···O3 1.88 Å, 4.09
- 3: C1-S2-C5-C6 -152°; C6-C7-C8-O9 3°; C7-C8-O9-H19 70°; hydrogen bond O9-H···O4 1.88 Å, 5.71
- 4: C1-S2-C5-C6 20°; C6-C7-C8-O9 28°; C7-C8-O9-H19 87°; hydrogen bond O9-H···O3 1.93 Å, 9.67
- 5: C1-S2-C5-C6 93°; C6-C7-C8-O9 -88°; C7-C8-O9-H19 69°, 12.97

19
CS(=O)(=O)[C@H]1C[C@H]1CO conformer 1, 0.00 kJ/mol
C -1.940 0.952 -1.676
S -0.729 0.956 -0.394
O 0.388 1.741 -0.837
O -1.391 1.312 0.834
C -0.252 -0.731 -0.283
C 1.109 -1.150 -0.765
C 0.821 -1.121 0.705
C 1.459 -0.099 1.614
O 0.641 0.194 2.728
H -1.486 0.576 -2.589
H -2.239 1.990 -1.801
H -2.788 0.347 -1.368
H -1.097 -1.397 -0.392
H 1.188 -2.100 -1.269
H 1.726 -0.351 -1.153
H 0.631 -2.073 1.183
H 2.384 -0.513 2.013
H 1.710 0.802 1.052
H -0.133 0.664 2.398

19
CS(=O)(=O)[C@H]1C[C@H]1CO conformer 2, 4.09 kJ/mol
C -1.202 -2.343 0.556
S 0.231 -1.361 0.249
O 0.619 -0.775 1.508
O 1.176 -2.159 -0.473
C -0.365 -0.113 -0.819
C -1.054 1.117 -0.289
C 0.295 1.247 -0.917
C 1.508 1.694 -0.110
O 1.270 1.894 1.261
H -0.880 -3.147 1.215
H -1.562 -2.748 -0.385
H -1.955 -1.729 1.041
H -0.713 -0.550 -1.744
H -1.930 1.458 -0.818
H -1.067 1.235 0.785
H 0.313 1.604 -1.939
H 1.813 2.661 -0.506
H 2.333 0.995 -0.272
H 1.171 1.021 1.659

19
CS(=O)(=O)[C@H]1C[C@H]1CO conformer 3, 5.71 kJ/mol
C 2.314 -0.583 0.103
S 1.159 0.470 0.923
O 1.603 0.644 2.272
O 0.967 1.632 0.092
C -0.311 -0.475 0.942
C -1.640 0.232 0.956
C -1.261 -0.589 -0.232
C -1.052 0.056 -1.598
O -1.185 1.453 -1.630
H 2.421 -1.499 0.677
H 3.256 -0.039 0.083
H 1.966 -0.784 -0.906
H -0.191 -1.339 1.582
H -2.377 -0.134 1.653
H -1.619 1.301 0.805
H -1.706 -1.574 -0.293
H -0.090 -0.258 -2.016
H -1.828 -0.335 -2.255
H -0.427 1.820 -1.159

19
CS(=O)(=O)[C@H]1C[C@H]1CO conformer 4, 9.67 kJ/mol
C 1.939 -0.229 1.123
S 0.906 -1.309 0.186
O 1.262 -1.144 -1.202
O 0.991 -2.615 0.768
C -0.753 -0.763 0.464
C -1.117 0.615 0.967
C -1.523 0.199 -0.407
C -0.937 0.903 -1.612
O 0.348 1.445 -1.382
H 1.639 -0.267 2.166
H 1.875 0.779 0.724
H 2.944 -0.626 1.001
H -1.302 -1.596 0.878
H -0.324 1.347 1.007
H -1.848 0.665 1.758
H -2.556 -0.093 -0.548
H -1.594 1.736 -1.860
H -0.921 0.220 -2.463
H 0.969 0.731 -1.568